# Reaction thermochemistry (calculated, gas phase, 298.15 K, ±4 kJ/mol)

reaction,ΔH (kJ/mol),Gibbs energy of reaction (kJ/mol),log10 K
CC(=O)O + CN(C)c1nc2ccc(O)cc2[nH]1 ⇌ CC(=O)Oc1ccc2nc(N(C)C)[nH]c2c1 + O,5.0,10.0,-1.8
CC(=O)Oc1ccc2nc(S(=O)(=O)CCl)[nH]c2c1 + Cl ⇌ CC(=O)Oc1ccc2nc(S(C)(=O)=O)[nH]c2c1 + ClCl,94.7,91.1,-16.0
CC(=O)O + O=[N+]([O-])c1nc2ccc(O)cc2[nH]1 ⇌ CC(=O)Oc1ccc2nc([N+](=O)[O-])[nH]c2c1 + O,9.7,15.2,-2.7
N#Cc1ccc2nc(OC(=O)CCl)[nH]c2c1 + Cl ⇌ CC(=O)Oc1nc2ccc(C#N)cc2[nH]1 + ClCl,90.0,86.6,-15.2
CC(=O)Oc1nc2c(Cl)cc(C(C)(C)C)cc2[nH]1 + Cl ⇌ CC(=O)Oc1nc2ccc(C(C)(C)C)cc2[nH]1 + ClCl,119.8,117.4,-20.6
CC(=O)Oc1nc2c(Cl)cc(C(F)(F)F)cc2[nH]1 + Cl ⇌ CC(=O)Oc1nc2ccc(C(F)(F)F)cc2[nH]1 + ClCl,114.7,112.2,-19.6